Computed conformers (gas phase, atoms numbered as in the SMILES, hydrogens last, ±0.1 kcal/mol)

**C=Cc1ccccc1/C=N/O**

conformer: shape | energy above the lowest (kcal/mol)
1: C1-C2-C3-C4 -36°; C7-C8-C9-N10 -16°; C9-N10-O11-H20 180° | 0.00
2: C1-C2-C3-C4 34°; C7-C8-C9-N10 -166°; C9-N10-O11-H20 -179° | 0.68

**CN(C)COc1cnc(/N=N/c2nc(Br)c(F)[nH]2)[nH]1**

1: C1-N2-C4-O5 65°; N2-C4-O5-C6 177°; C4-O5-C6-C7 0°; N8-C9-N10-N11 180°; N10-N11-C12-N13 180° | 0.00
2: C1-N2-C4-O5 171°; N2-C4-O5-C6 -71°; C4-O5-C6-C7 -146°; N8-C9-N10-N11 178°; N10-N11-C12-N13 179°; hydrogen bond N19-H···N2 2.19 Å | 0.66
3: C1-N2-C4-O5 67°; N2-C4-O5-C6 70°; C4-O5-C6-C7 -8°; N8-C9-N10-N11 -180°; N10-N11-C12-N13 -180° | 1.88
4: C1-N2-C4-O5 -166°; N2-C4-O5-C6 -177°; C4-O5-C6-C7 -5°; N8-C9-N10-N11 179°; N10-N11-C12-N13 179° | 3.43
5: C1-N2-C4-O5 -171°; N2-C4-O5-C6 72°; C4-O5-C6-C7 143°; N8-C9-N10-N11 4°; N10-N11-C12-N13 4°; hydrogen bond N19-H···N2 2.21 Å | 7.02

**CN(C)COc1cnc(/N=N\c2nc(Br)c(F)[nH]2)[nH]1**

1: C1-N2-C4-O5 66°; N2-C4-O5-C6 -178°; C4-O5-C6-C7 1°; N8-C9-N10-N11 1°; N10-N11-C12-N13 180°; hydrogen bond N18-H···N8 1.68 Å | 0.00
2: C1-N2-C4-O5 -170°; N2-C4-O5-C6 72°; C4-O5-C6-C7 143°; N8-C9-N10-N11 1°; N10-N11-C12-N13 180°; hydrogen bond N18-H···N8 1.68 Å; hydrogen bond N19-H···N2 2.20 Å | 0.31
3: C1-N2-C4-O5 73°; N2-C4-O5-C6 -175°; C4-O5-C6-C7 0°; N8-C9-N10-N11 1°; N10-N11-C12-N13 180°; hydrogen bond N18-H···N8 1.68 Å | 3.40

**CCO[C@@H](Br)COc1cnnc(CC)n1**

1: C1-C2-O3-C4 172°; C2-O3-C4-Br5 75°; O3-C4-C6-O7 65°; C4-C6-O7-C8 -97°; C6-O7-C8-C9 170° | 0.00
2: C1-C2-O3-C4 173°; C2-O3-C4-Br5 72°; O3-C4-C6-O7 -178°; C4-C6-O7-C8 -77°; C6-O7-C8-C9 -180° | 0.59
3: C1-C2-O3-C4 173°; C2-O3-C4-Br5 71°; O3-C4-C6-O7 174°; C4-C6-O7-C8 -179°; C6-O7-C8-C9 -179° | 0.63
4: C1-C2-O3-C4 178°; C2-O3-C4-Br5 72°; O3-C4-C6-O7 175°; C4-C6-O7-C8 112°; C6-O7-C8-C9 -172° | 0.87
5: C1-C2-O3-C4 78°; C2-O3-C4-Br5 76°; O3-C4-C6-O7 69°; C4-C6-O7-C8 -178°; C6-O7-C8-C9 -180° | 0.97